Computed enthalpies of isomers (isolated molecules, 298.15 K, from a machine-learned potential, ±0.2 kcal/mol):

C10H13NO

isomer: enthalpy above the lowest of these (kcal/mol)
C#CC[C@H]1C[C@@H]1/C=C\NC(C)=O: 0.0
C#CC[C@H]1C[C@H]1/C=C\NC(C)=O: 2.0
C#CC[C@H]1C[C@H]1/C=C/NC(C)=O: 3.3
C#CC[C@H]1C[C@@H]1/C=C/NC(C)=O: 3.3

C11H7F3

C#Cc1cccc(/C=C/C(F)(F)F)c1: 0.0
C#Cc1cccc(/C=C\C(F)(F)F)c1: 4.1

C8H14N4S

C[C@H]1CS[C@H](N(C)c2nc[nH]n2)C1: 0.0
C[C@H]1CS[C@@H](N(C)c2nc[nH]n2)C1: 0.3